Computed vibrations (gas phase, harmonic):

C[C@]1(OC(F)(F)F)C[C@H]2[C@H](CCO[C@H]2CCO)N1, C11H18F3NO3:

Harmonic vibrations (cm^-1): 40, 45, 55, 74, 90, 122, 136, 156, 192, 202, 243, 266, 278, 303, 313, 331, 343, 394, 409, 430, 442, 464, 468, 510, 550, 557, 574, 607, 643, 683, 711, 738, 763, 801, 836, 879, 888, 912, 918, 944, 959, 972, 1011, 1015, 1049, 1065, 1080, 1101, 1103, 1123, 1136, 1137, 1164, 1175, 1184, 1209, 1220, 1232, 1249, 1264, 1270, 1297, 1318, 1323, 1330, 1346, 1358, 1361, 1380, 1388, 1400, 1401, 1417, 1425, 1427, 1432, 1462, 1469, 1482, 1494, 1504, 1507, 1510, 1516, 2983, 2988, 3022, 3034, 3039, 3045, 3058, 3060, 3070, 3079, 3096, 3110, 3126, 3139, 3145, 3150, 3631, 3846
Zero-point energy: 784.7 kJ/mol
Entropy at 298.15 K (vibrations below 60 cm^-1 counted as 60): 553.5 J/(mol K)
Rotational constants (GHz): 0.756, 0.217, 0.193

C[C@]1(OC(F)(F)F)C[C@H]2[C@@H](CCO)OCC[C@@H]2N1, C11H18F3NO3:

Harmonic vibrations (cm^-1): 44, 54, 62, 70, 112, 134, 144, 180, 188, 229, 259, 276, 279, 300, 334, 342, 384, 411, 423, 449, 473, 482, 494, 501, 548, 576, 621, 631, 670, 682, 701, 715, 770, 819, 841, 864, 885, 910, 925, 950, 955, 985, 1010, 1028, 1048, 1062, 1096, 1101, 1121, 1132, 1146, 1159, 1168, 1176, 1196, 1214, 1230, 1243, 1254, 1260, 1291, 1299, 1307, 1311, 1325, 1347, 1349, 1372, 1391, 1405, 1407, 1408, 1413, 1420, 1426, 1431, 1480, 1485, 1491, 1492, 1501, 1509, 1513, 1514, 3003, 3006, 3027, 3032, 3036, 3044, 3048, 3074, 3084, 3091, 3093, 3107, 3115, 3130, 3143, 3145, 3548, 3816
Zero-point energy: 788.0 kJ/mol
Entropy at 298.15 K (vibrations below 60 cm^-1 counted as 60): 543.4 J/(mol K)
Rotational constants (GHz): 0.708, 0.253, 0.224